# Conformers (calculated, gas phase, atoms numbered as in the SMILES, hydrogens last, machine-learned potential, ±0.1 kcal/mol)

## CN(C)[C@]1(/C(O)=N\O)CCNCC[C@H]1F

| conformer | shape | ΔE (kcal/mol) |
| --- | --- | --- |
| 1 | C1-N2-C4-C5 -166°; N2-C4-C5-O6 -138°; C4-C5-O6-H22 -176°; C5-N7-O8-H23 -23°; hydrogen bond O8-H···N2 1.78 Å | 0.00 |
| 2 | C1-N2-C4-C5 67°; N2-C4-C5-O6 -138°; C4-C5-O6-H22 -175°; C5-N7-O8-H23 -23°; hydrogen bond O8-H···N2 1.78 Å | 0.82 |
| 3 | C1-N2-C4-C5 -68°; N2-C4-C5-O6 -94°; C4-C5-O6-H22 176°; C5-N7-O8-H23 175° | 1.36 |
| 4 | C1-N2-C4-C5 -59°; N2-C4-C5-O6 -91°; C4-C5-O6-H22 176°; C5-N7-O8-H23 173° | 2.91 |
| 5 | C1-N2-C4-C5 64°; N2-C4-C5-O6 -121°; C4-C5-O6-H22 -178°; C5-N7-O8-H23 174° | 3.66 |

## CN(C)[C@]1(/C(O)=N\O)CCNCC[C@@H]1F

| conformer | shape | ΔE (kcal/mol) |
| --- | --- | --- |
| 1 | C1-N2-C4-C5 159°; N2-C4-C5-O6 134°; C4-C5-O6-H22 179°; C5-N7-O8-H23 25°; hydrogen bond O8-H···N2 1.77 Å | 0.00 |
| 2 | C1-N2-C4-C5 178°; N2-C4-C5-O6 137°; C4-C5-O6-H22 177°; C5-N7-O8-H23 17°; hydrogen bond O8-H···N2 1.81 Å | 1.27 |
| 3 | C1-N2-C4-C5 68°; N2-C4-C5-O6 -153°; C4-C5-O6-H22 -175°; C5-N7-O8-H23 -5°; hydrogen bond O8-H···N2 1.80 Å | 1.42 |
| 4 | C1-N2-C4-C5 -73°; N2-C4-C5-O6 13°; C4-C5-O6-H22 176°; C5-N7-O8-H23 -179° | 3.11 |
| 5 | C1-N2-C4-C5 155°; N2-C4-C5-O6 -75°; C4-C5-O6-H22 176°; C5-N7-O8-H23 180° | 3.76 |

## CC(=O)Cc1ccnc(OCO)n1

| conformer | shape | ΔE (kcal/mol) |
| --- | --- | --- |
| 1 | C1-C2-C4-C5 -84°; C2-C4-C5-C6 -92°; N8-C9-O10-C11 6°; C9-O10-C11-O12 -69°; O10-C11-O12-H23 73°; hydrogen bond O12-H···N8 2.17 Å | 0.00 |
| 2 | C1-C2-C4-C5 -80°; C2-C4-C5-C6 -82°; N8-C9-O10-C11 175°; C9-O10-C11-O12 70°; O10-C11-O12-H23 -72°; hydrogen bond O12-H···N13 2.17 Å | 1.05 |
| 3 | C1-C2-C4-C5 -75°; C2-C4-C5-C6 -75°; N8-C9-O10-C11 -173°; C9-O10-C11-O12 -70°; O10-C11-O12-H23 73°; hydrogen bond O12-H···N13 2.15 Å | 1.06 |
| 4 | C1-C2-C4-C5 32°; C2-C4-C5-C6 -124°; N8-C9-O10-C11 -5°; C9-O10-C11-O12 69°; O10-C11-O12-H23 -74°; hydrogen bond O12-H···N8 2.17 Å | 1.44 |

## C#C/C=C/OCC(=C)Oc1ccccc1

| conformer | shape | ΔE (kcal/mol) |
| --- | --- | --- |
| 1 | C3-C4-O5-C6 -1°; C4-O5-C6-C7 -179°; O5-C6-C7-C8 0°; C6-C7-O9-C10 -179°; C7-O9-C10-C11 92° | 0.00 |
| 2 | C3-C4-O5-C6 0°; C4-O5-C6-C7 -179°; O5-C6-C7-C8 -113°; C6-C7-O9-C10 -173°; C7-O9-C10-C11 -97° | 0.30 |
| 3 | C3-C4-O5-C6 -164°; C4-O5-C6-C7 65°; O5-C6-C7-C8 -119°; C6-C7-O9-C10 -165°; C7-O9-C10-C11 -108° | 0.91 |
| 4 | C3-C4-O5-C6 -2°; C4-O5-C6-C7 -175°; O5-C6-C7-C8 -121°; C6-C7-O9-C10 48°; C7-O9-C10-C11 -136° | 1.68 |